# Conformers (calculated, gas phase, atoms numbered as in the SMILES, hydrogens last, ±0.4 kJ/mol)

## CSC[C@@](N)(O)C#N

{"conformer": "1", "shape": "C1-S2-C3-C4 -89°; S2-C3-C4-N5 -171°; C3-C4-N5-H14 -176°; C3-C4-O6-H16 46°", "delta_e_kj_per_mol": 0.0}
{"conformer": "2", "shape": "C1-S2-C3-C4 88°; S2-C3-C4-N5 57°; C3-C4-N5-H14 -50°; C3-C4-O6-H16 -81°", "delta_e_kj_per_mol": 4.1}
{"conformer": "3", "shape": "C1-S2-C3-C4 84°; S2-C3-C4-N5 -72°; C3-C4-N5-H14 179°; C3-C4-O6-H16 -49°", "delta_e_kj_per_mol": 5.0}
{"conformer": "4", "shape": "C1-S2-C3-C4 98°; S2-C3-C4-N5 -170°; C3-C4-N5-H14 66°; C3-C4-O6-H16 55°", "delta_e_kj_per_mol": 8.1}
{"conformer": "5", "shape": "C1-S2-C3-C4 -101°; S2-C3-C4-N5 -70°; C3-C4-N5-H14 58°; C3-C4-O6-H16 -60°", "delta_e_kj_per_mol": 9.2}

## O=C1N[C@@H](CCl)[C@@H]1c1ccc(Cl)cc1

{"conformer": "1", "shape": "N3-C4-C5-Cl6 173°; C4-C7-C8-C9 -134°", "delta_e_kj_per_mol": 0.0}
{"conformer": "2", "shape": "N3-C4-C5-Cl6 -68°; C4-C7-C8-C9 -140°", "delta_e_kj_per_mol": 0.0}
{"conformer": "3", "shape": "N3-C4-C5-Cl6 -67°; C4-C7-C8-C9 133°", "delta_e_kj_per_mol": 0.5}
{"conformer": "4", "shape": "N3-C4-C5-Cl6 172°; C4-C7-C8-C9 90°", "delta_e_kj_per_mol": 0.9}
{"conformer": "5", "shape": "N3-C4-C5-Cl6 53°; C4-C7-C8-C9 45°", "delta_e_kj_per_mol": 5.3}

## O=C1N[C@@H](CCl)[C@H]1c1ccc(Cl)cc1

{"conformer": "1", "shape": "N3-C4-C5-Cl6 -68°; C4-C7-C8-C9 103°", "delta_e_kj_per_mol": 0.0}
{"conformer": "2", "shape": "N3-C4-C5-Cl6 -176°; C4-C7-C8-C9 89°", "delta_e_kj_per_mol": 3.1}
{"conformer": "3", "shape": "N3-C4-C5-Cl6 43°; C4-C7-C8-C9 113°", "delta_e_kj_per_mol": 10.8}